Calculated conformers (isolated molecules, atoms numbered as in the SMILES, hydrogens last, machine-learned potential, ±0.1 kcal/mol)

CC(=O)N[C@H](c1ccccc1)c1cn[nH]c1:

{"conformer": "1", "shape": "C1-C2-N4-C5 -180°; C2-N4-C5-C6 -82°; N4-C5-C6-C7 -28°; N4-C5-C12-C13 -60°", "energy_above_the_lowest_kcal_per_mol": 0.00}
{"conformer": "2", "shape": "C1-C2-N4-C5 173°; C2-N4-C5-C6 -82°; N4-C5-C6-C7 106°; N4-C5-C12-C13 -39°", "energy_above_the_lowest_kcal_per_mol": 0.01}
{"conformer": "3", "shape": "C1-C2-N4-C5 -169°; C2-N4-C5-C6 -133°; N4-C5-C6-C7 -1°; N4-C5-C12-C13 -72°", "energy_above_the_lowest_kcal_per_mol": 0.86}
{"conformer": "4", "shape": "C1-C2-N4-C5 -177°; C2-N4-C5-C6 -84°; N4-C5-C6-C7 -18°; N4-C5-C12-C13 88°", "energy_above_the_lowest_kcal_per_mol": 0.89}
{"conformer": "5", "shape": "C1-C2-N4-C5 180°; C2-N4-C5-C6 -144°; N4-C5-C6-C7 -94°; N4-C5-C12-C13 10°", "energy_above_the_lowest_kcal_per_mol": 1.26}

CC(=O)N[C@H](c1ccccn1)[C@H]1CCCS1:

{"conformer": "1", "shape": "C1-C2-N4-C5 -180°; C2-N4-C5-C6 -157°; N4-C5-C6-C7 152°; N4-C5-C12-C13 72°", "energy_above_the_lowest_kcal_per_mol": 0.00}
{"conformer": "2", "shape": "C1-C2-N4-C5 178°; C2-N4-C5-C6 -93°; N4-C5-C6-C7 69°; N4-C5-C12-C13 -68°", "energy_above_the_lowest_kcal_per_mol": 0.93}
{"conformer": "3", "shape": "C1-C2-N4-C5 173°; C2-N4-C5-C6 -136°; N4-C5-C6-C7 163°; N4-C5-C12-C13 -58°", "energy_above_the_lowest_kcal_per_mol": 0.99}
{"conformer": "4", "shape": "C1-C2-N4-C5 178°; C2-N4-C5-C6 -154°; N4-C5-C6-C7 154°; N4-C5-C12-C13 69°", "energy_above_the_lowest_kcal_per_mol": 1.03}